# Vibrations, computed (isolated molecules, harmonic)

## C#CN1CC[C@@]2(C(C)(C)CCO)CCC[C@@H]2C1, C15H25NO

Frequencies (harmonic, cm-1): 47, 58, 104, 137, 148, 155, 197, 205, 236, 250, 267, 278, 303, 315, 324, 349, 349, 360, 384, 402, 412, 416, 443, 464, 473, 513, 544, 568, 586, 605, 644, 661, 678, 768, 782, 799, 859, 868, 892, 914, 915, 945, 963, 981, 994, 996, 1024, 1031, 1032, 1062, 1074, 1088, 1099, 1120, 1137, 1151, 1170, 1184, 1195, 1206, 1216, 1229, 1231, 1253, 1258, 1275, 1291, 1310, 1314, 1328, 1333, 1342, 1362, 1373, 1377, 1392, 1399, 1404, 1406, 1429, 1438, 1440, 1475, 1490, 1495, 1499, 1504, 1508, 1517, 1523, 1530, 1530, 1537, 1540, 2182, 2974, 3000, 3012, 3013, 3036, 3039, 3042, 3047, 3055, 3056, 3058, 3070, 3088, 3092, 3096, 3108, 3113, 3115, 3119, 3126, 3131, 3149, 3177, 3473, 3840
Zero-point energy: 998 kJ/mol
Entropy at 298.15 K (vibrations below 60 cm^-1 counted as 60): 531.8 J/(mol K)
Rotational constants (GHz): 0.770, 0.346, 0.297

## CC(=O)N(C(=O)OC(=O)O)C(=O)[C@@]1(O)[C@@H](C#N)NCN1C#N, C10H9N5O7

Frequencies (harmonic, cm-1): 28, 40, 50, 71, 76, 89, 116, 117, 138, 140, 155, 174, 176, 189, 206, 228, 247, 266, 295, 319, 326, 377, 383, 406, 424, 479, 511, 519, 543, 553, 582, 613, 619, 642, 668, 681, 720, 739, 752, 776, 781, 834, 851, 883, 908, 927, 974, 1005, 1019, 1069, 1075, 1088, 1112, 1128, 1140, 1157, 1200, 1213, 1256, 1270, 1291, 1292, 1318, 1354, 1386, 1397, 1417, 1439, 1457, 1479, 1491, 1536, 1738, 1819, 1847, 1946, 2279, 2319, 3073, 3082, 3147, 3154, 3154, 3185, 3531, 3556, 3605
Zero-point energy: 560 kJ/mol
Entropy at 298.15 K (vibrations below 60 cm^-1 counted as 60): 616.8 J/(mol K)
Rotational constants (GHz): 0.389, 0.317, 0.221

## C=C[C@@H](S/C=C\C(=C)C)C(C)C, C11H18S

Frequencies (harmonic, cm-1): 24, 39, 61, 74, 83, 99, 177, 222, 225, 245, 246, 258, 282, 290, 324, 366, 368, 423, 437, 532, 535, 667, 676, 683, 730, 773, 798, 844, 855, 895, 930, 936, 939, 956, 978, 994, 1007, 1022, 1041, 1067, 1068, 1136, 1191, 1218, 1234, 1241, 1302, 1321, 1337, 1358, 1379, 1391, 1408, 1420, 1426, 1448, 1462, 1490, 1493, 1500, 1504, 1512, 1517, 1614, 1670, 1682, 3032, 3032, 3037, 3038, 3048, 3104, 3109, 3111, 3114, 3119, 3127, 3140, 3146, 3149, 3166, 3170, 3235, 3238
Zero-point energy: 685 kJ/mol
Entropy at 298.15 K (vibrations below 60 cm^-1 counted as 60): 512.6 J/(mol K)
Rotational constants (GHz): 1.642, 0.378, 0.329

## CO[C@@](O)(C[S@@](C)=O)OC(C)=O, C6H12O5S

Frequencies (harmonic, cm-1): 63, 82, 89, 114, 121, 135, 155, 195, 218, 239, 259, 286, 299, 345, 377, 395, 415, 477, 537, 584, 640, 672, 683, 692, 747, 810, 845, 951, 954, 965, 986, 1039, 1070, 1078, 1109, 1160, 1186, 1202, 1226, 1242, 1297, 1324, 1341, 1405, 1424, 1434, 1448, 1473, 1479, 1489, 1493, 1501, 1523, 1776, 3056, 3061, 3066, 3078, 3143, 3144, 3148, 3160, 3168, 3177, 3182, 3664
Zero-point energy: 497 kJ/mol
Entropy at 298.15 K (vibrations below 60 cm^-1 counted as 60): 484.9 J/(mol K)
Rotational constants (GHz): 0.940, 0.842, 0.594

## CO[C@@](O)(C[S@](C)=O)OC(C)=O, C6H12O5S

Frequencies (harmonic, cm-1): 53, 75, 78, 105, 115, 131, 149, 185, 220, 227, 258, 275, 288, 360, 369, 393, 400, 482, 539, 587, 641, 670, 679, 700, 750, 815, 856, 951, 955, 967, 972, 1039, 1074, 1082, 1102, 1158, 1186, 1198, 1223, 1239, 1300, 1317, 1335, 1408, 1427, 1432, 1457, 1475, 1479, 1488, 1493, 1502, 1523, 1773, 3043, 3061, 3064, 3073, 3143, 3146, 3147, 3152, 3160, 3171, 3183, 3665
Zero-point energy: 496 kJ/mol
Entropy at 298.15 K (vibrations below 60 cm^-1 counted as 60): 490.7 J/(mol K)
Rotational constants (GHz): 0.984, 0.743, 0.543